Conformers, computed (isolated molecules, atoms numbered as in the SMILES, hydrogens last, ±0.1 kcal/mol):

O=C(Oc1ncccn1)[C@@H]1CCC[C@]1(Cl)C(=O)c1ncsn1

{"conformer": "1", "shape": "O1-C2-O3-C4 1°; C2-O3-C4-N5 -93°; O1-C2-C10-C11 94°; C13-C14-C16-O17 11°; C14-C16-C18-N19 13°", "energy_above_the_lowest_kcal_per_mol": 0.00}
{"conformer": "2", "shape": "O1-C2-O3-C4 1°; C2-O3-C4-N5 -93°; O1-C2-C10-C11 95°; C13-C14-C16-O17 13°; C14-C16-C18-N19 -171°", "energy_above_the_lowest_kcal_per_mol": 0.11}
{"conformer": "3", "shape": "O1-C2-O3-C4 -9°; C2-O3-C4-N5 -77°; O1-C2-C10-C11 -89°; C13-C14-C16-O17 10°; C14-C16-C18-N19 -176°", "energy_above_the_lowest_kcal_per_mol": 0.31}
{"conformer": "4", "shape": "O1-C2-O3-C4 -7°; C2-O3-C4-N5 -74°; O1-C2-C10-C11 85°; C13-C14-C16-O17 -134°; C14-C16-C18-N19 180°", "energy_above_the_lowest_kcal_per_mol": 2.28}

OCC(CO)CCc1ccccc1

{"conformer": "1", "shape": "H14-O1-C2-C3 -51°; O1-C2-C3-C4 77°; C2-C3-C4-O5 -59°; C3-C4-O5-H20 177°; C2-C3-C6-C7 -56°; hydrogen bond O1-H···O5 2.02 Å", "energy_above_the_lowest_kcal_per_mol": 0.00}
{"conformer": "2", "shape": "H14-O1-C2-C3 -176°; O1-C2-C3-C4 56°; C2-C3-C4-O5 -76°; C3-C4-O5-H20 50°; C2-C3-C6-C7 165°; hydrogen bond O5-H···O1 1.99 Å", "energy_above_the_lowest_kcal_per_mol": 0.25}
{"conformer": "3", "shape": "H14-O1-C2-C3 -50°; O1-C2-C3-C4 68°; C2-C3-C4-O5 -59°; C3-C4-O5-H20 -71°; C2-C3-C6-C7 176°; hydrogen bond O1-H···O5 2.00 Å", "energy_above_the_lowest_kcal_per_mol": 0.44}
{"conformer": "4", "shape": "H14-O1-C2-C3 75°; O1-C2-C3-C4 63°; C2-C3-C4-O5 -64°; C3-C4-O5-H20 43°; C2-C3-C6-C7 97°; hydrogen bond O5-H···O1 1.97 Å", "energy_above_the_lowest_kcal_per_mol": 0.66}
{"conformer": "5", "shape": "H14-O1-C2-C3 177°; O1-C2-C3-C4 -55°; C2-C3-C4-O5 75°; C3-C4-O5-H20 -51°; C2-C3-C6-C7 -60°; hydrogen bond O5-H···O1 1.98 Å", "energy_above_the_lowest_kcal_per_mol": 0.86}